Isomers of C7H16N2O (calculated, gas phase, 298.15 K, ±1.9 kJ/mol):

isomer: ΔH relative to the lowest isomer listed (kJ/mol)
- C[C@H](CCN(C)C)C(N)=O: 36.6
- CC(=O)NCC(C)(C)CN: 0.0
- CC(=O)N[C@H](C)CCCN: 8.9
- CC(=O)NC(C)(C)CCN: 6.4
- CC(=O)NCC[C@H](C)CN: 14.4
- C[C@H](CCC(N)=O)N(C)C: 41.1
- CN(C)CC(C)(C)C(N)=O: 40.1
- CN(C)C(C)(C)CC(N)=O: 38.4